Reaction enthalpies from bond strengths, computed (isolated molecules, 298.15 K, bond dissociation enthalpies in kJ/mol, from a machine-learned potential, ±3 kJ/mol):

O=C(Nc1ncno1)Nc1ccccc1NCc1ccon1 + C → CC(=O)Nc1ncno1 + Nc1ccccc1NCc1ccon1
Broken: C-N in O=C(Nc1ncno1)Nc1ccccc1NCc1ccon1 340, C-H in C 438
Formed: C-C in CC(=O)Nc1ncno1 382, N-H in Nc1ccccc1NCc1ccon1 348
ΔH = 778 - 730 = 48 kJ/mol

O=C(Nc1nn[nH]n1)c1nccc2nncnc12 + Cl → O=C(Nc1nn[nH]n1)c1nc(Cl)cc2nncnc12 + [H][H]
Broken: C-H in O=C(Nc1nn[nH]n1)c1nccc2nncnc12 459, Cl-H in Cl 431
Formed: C-Cl in O=C(Nc1nn[nH]n1)c1nc(Cl)cc2nncnc12 388, H-H in [H][H] 435
ΔH = 890 - 823 = 67 kJ/mol

O=C(Nc1nnc(CCc2ccncc2)o1)ONc1cscn1 + Cl → O=C(Nc1nnc(CCc2ccncc2Cl)o1)ONc1cscn1 + [H][H]
Broken: C-H in O=C(Nc1nnc(CCc2ccncc2)o1)ONc1cscn1 477, Cl-H in Cl 431
Formed: C-Cl in O=C(Nc1nnc(CCc2ccncc2Cl)o1)ONc1cscn1 408, H-H in [H][H] 435
ΔH = 908 - 843 = 65 kJ/mol